Conformers (computed, gas phase, atoms numbered as in the SMILES, hydrogens last, ±0.1 kcal/mol)

**CN1C[C@@H](OC(F)(F)F)[C@H]([N+](=O)[O-])S1**

conformer,shape,energy above the lowest (kcal/mol)
1,C3-C4-O5-C6 -147°; C4-O5-C6-F7 -176°; C4-C10-N11-O12 -22°,0.00
2,C3-C4-O5-C6 -98°; C4-O5-C6-F7 -64°; C4-C10-N11-O12 155°,3.26
3,C3-C4-O5-C6 -146°; C4-O5-C6-F7 -177°; C4-C10-N11-O12 -21°,3.47
4,C3-C4-O5-C6 -108°; C4-O5-C6-F7 178°; C4-C10-N11-O12 -21°,3.84

**C=C[C@@H](O/C=C/C(=O)OC)c1ccc(C)cc1**

conformer,shape,energy above the lowest (kcal/mol)
1,C1-C2-C3-O4 124°; C2-C3-O4-C5 -166°; C3-O4-C5-C6 -2°; C5-C6-C7-O8 1°; C6-C7-O9-C10 -180°,0.00
2,C1-C2-C3-O4 123°; C2-C3-O4-C5 -167°; C3-O4-C5-C6 -1°; C5-C6-C7-O8 0°; C6-C7-O9-C10 -180°,0.00
3,C1-C2-C3-O4 -132°; C2-C3-O4-C5 -163°; C3-O4-C5-C6 -2°; C5-C6-C7-O8 -178°; C6-C7-O9-C10 180°,0.41
4,C1-C2-C3-O4 -6°; C2-C3-O4-C5 -81°; C3-O4-C5-C6 5°; C5-C6-C7-O8 -1°; C6-C7-O9-C10 180°,0.83
5,C1-C2-C3-O4 122°; C2-C3-O4-C5 -173°; C3-O4-C5-C6 -175°; C5-C6-C7-O8 2°; C6-C7-O9-C10 180°,1.22

**C=C[C@@H](O/C=C\C(=O)OC)c1ccc(C)cc1**

conformer,shape,energy above the lowest (kcal/mol)
1,C1-C2-C3-O4 -2°; C2-C3-O4-C5 -174°; C3-O4-C5-C6 -179°; C5-C6-C7-O8 0°; C6-C7-O9-C10 -180°,0.00
2,C1-C2-C3-O4 -3°; C2-C3-O4-C5 -174°; C3-O4-C5-C6 180°; C5-C6-C7-O8 1°; C6-C7-O9-C10 180°,0.00
3,C1-C2-C3-O4 -1°; C2-C3-O4-C5 -173°; C3-O4-C5-C6 -180°; C5-C6-C7-O8 -180°; C6-C7-O9-C10 -180°,0.71
4,C1-C2-C3-O4 -8°; C2-C3-O4-C5 -80°; C3-O4-C5-C6 164°; C5-C6-C7-O8 -5°; C6-C7-O9-C10 179°,0.88
5,C1-C2-C3-O4 122°; C2-C3-O4-C5 -70°; C3-O4-C5-C6 -178°; C5-C6-C7-O8 179°; C6-C7-O9-C10 -180°,1.02

**CC#C[C@@H]1CC[C@@H]1[SiH3]**

conformer,shape,energy above the lowest (kcal/mol)
1,differs in other angles,0.00
2,differs in other angles,0.97